Computed bonds broken and formed (isolated molecules, 298.15 K, bond dissociation enthalpies in kJ/mol, from a machine-learned potential, ±2 kJ/mol):

CC(=O)NC(C)=C=O + F → CC(F)=C=O + CC(N)=O: ΔH 68 kJ/mol
  broken: C-N in CC(=O)NC(C)=C=O 385, F-H in F 570
  formed: C-F in CC(F)=C=O 420, N-H in CC(N)=O 467

CC(=O)OC(=C=O)CO + [H][H] → CC(=O)OC=C=O + CO: ΔH -25 kJ/mol
  broken: C-C in CC(=O)OC(=C=O)CO 360, H-H in [H][H] 435
  formed: C-H in CC(=O)OC=C=O 418, C-H in CO 402